Computed bond dissociation enthalpy by substituent (gas phase, 298.15 K, ±0.02 eV)

| substituent | molecule | product | bond dissociation enthalpy (eV) |
| --- | --- | --- | --- |
| aminomethyl | NCCc1ccccc1 | NCCc1c[c]ccc1 + [H] | 4.875 |
| oxiranyl | c1ccc(CC2CO2)cc1 | [c]1cccc(CC2CO2)c1 + [H] | 4.877 |
| acetamido | CC(=O)NCc1ccccc1 | CC(=O)NCc1c[c]ccc1 + [H] | 4.879 |
| 4-(trifluoromethyl)phenyl | FC(F)(F)c1ccc(Cc2ccccc2)cc1 | FC(F)(F)c1ccc(Cc2c[c]ccc2)cc1 + [H] | 4.884 |
| trifluoromethyl | FC(F)(F)Cc1ccccc1 | FC(F)(F)Cc1c[c]ccc1 + [H] | 4.897 |